## Geometry, computed (isolated molecules, Å, at the energy minimum)

39
C16H17N3O3
H 2.6504 0.4044 0.6989
C -2.1295 -0.8151 0.9533
H 3.8685 2.5358 1.2760
H -2.4226 -2.5818 -0.2511
C 2.8463 2.3506 1.5978
O 0.0179 -2.5800 -1.4707
H 1.3647 -0.6412 -0.7280
H 2.8605 1.9100 2.5957
H -4.7702 0.0218 2.9359
C -3.7906 0.0776 2.4822
C 2.1710 1.3836 0.6388
H 1.7563 3.8815 -0.5732
H -0.6917 -5.2349 -3.3165
C -0.4836 -1.7149 -0.5568
C -1.2516 0.2336 1.3170
C -2.9110 1.1176 2.8414
H -1.7466 -3.2015 -2.3341
C -0.8345 -3.6287 -1.9089
C 0.0358 0.2720 0.6986
H 0.2100 -3.7838 -3.7746
H -0.9858 1.9853 2.5439
C -3.4067 -0.8650 1.5612
H -1.1138 -4.2535 -1.0562
H 0.8306 -4.8441 -2.5058
N 2.6516 1.9329 -2.9081
N 2.6636 1.1234 -1.7899
C -1.7302 -1.7947 0.0050
H -3.2171 1.8545 3.5701
C 2.2684 1.8501 -0.7758
C 0.4156 -0.6702 -0.2138
H 1.3050 3.4460 1.9713
O 2.1817 3.6055 1.6116
H -4.0799 -1.6662 1.2856
C -1.6647 1.1925 2.2682
N 1.9920 3.1175 -1.1845
C -0.0728 -4.4219 -2.9404
O 0.8268 1.3130 1.1056
C 2.2506 3.1140 -2.5177
H 2.1353 3.9744 -3.1517

Structure: CCOc1cc(O[C@H](CO)c2nnc[nH]2)c2ccccc2c1

11
C4H4ClNO
H -1.6075 -0.7125 1.7838
N -0.0351 1.0163 0.5762
H 1.7310 0.3656 -2.1346
O 0.3956 -0.6287 -0.8580
C 0.8516 1.4540 -0.3884
C 1.1172 0.4614 -1.2613
C -1.1492 -1.1906 0.9249
H -0.5775 -2.0559 1.2545
H -1.9258 -1.5360 0.2452
Cl 1.4669 3.0403 -0.3909
C -0.2673 -0.2139 0.2486

Structure: Cc1nc(Cl)co1

26
C11H13NO
C 1.1633 0.1232 -2.8500
H -2.9695 -0.4442 -0.3864
C -2.9699 0.3037 1.6720
C -1.6783 1.0835 1.3473
H -0.8097 0.1769 -3.7007
C 1.8543 0.0389 -1.6527
H -2.9247 -0.1328 2.6685
C 3.3620 -0.5028 0.7981
C -1.1124 -0.2208 0.7249
H 1.6788 0.2061 -3.7951
C 1.1551 -0.0464 -0.4497
O 1.4178 0.3126 1.8783
C -2.5678 -0.7175 0.5855
H -0.5898 -0.7763 1.4992
H 3.9813 0.2723 0.3452
H 2.9347 0.0569 -1.6520
H 3.6956 -0.6601 1.8188
C -0.2567 -0.0928 -0.4977
H -1.8551 1.8244 0.5676
H 3.4856 -1.4133 0.2145
H -1.1078 1.5260 2.1591
C 1.9191 -0.0531 0.8343
N -0.9136 -0.0162 -1.6614
C -0.2217 0.1022 -2.7947
H -2.7524 -1.7729 0.7755
H -3.9179 0.8225 1.5517

Structure: CC(=O)c1cccnc1C1CCC1